Relaxed molecules, calculated positions (Å). Atoms in no particular order

atom x y z
P1 0.607 -1.943 -0.211
O2 -1.215 2.827 0.179
H3 -1.373 -1.019 -1.330
H4 1.414 3.280 1.504
O5 1.030 2.774 -1.053
H6 0.067 -2.041 2.153
C7 1.113 -0.183 -0.049
O8 0.868 2.489 1.490
H9 -1.500 3.209 -0.655
H10 1.742 -0.078 0.837
H11 -0.120 -1.521 -2.487
C12 -0.516 -2.063 1.233
H13 -1.040 -3.017 1.190
C14 -0.626 -1.778 -1.557
P15 0.247 2.246 0.056
H16 1.693 0.108 -0.926
H17 -1.120 -2.739 -1.698
O18 -0.025 0.702 0.077
H19 -1.244 -1.253 1.249

Bonds of each atom but hydrogen, with their lengths:
P1: C7 1.838, C12 1.833, C14 1.833
O2: H9 0.961, P15 1.578
O5: P15 1.457
C7: P1 1.838, H10 1.092, H16 1.091, O18 1.447
O8: H4 0.961, P15 1.581
C12: P1 1.833, H6 1.089, H13 1.089, H19 1.089
C14: P1 1.833, H3 1.089, H11 1.089, H17 1.090
P15: O2 1.578, O5 1.457, O8 1.581, O18 1.568
O18: C7 1.447, P15 1.568

Double bond: O5=P15

SMILES: CP(C)COP(=O)(O)O

Atoms in the order of the SMILES: C14, P1, C12, C7, O18, P15, O5, O2, O8


atom x y z
C1 -0.962 -0.236 -0.571
H2 -4.022 -1.938 -0.610
O3 1.353 1.774 0.318
N4 -0.801 0.835 -1.545
N5 0.454 -2.374 -1.199
C6 -2.955 -1.789 -0.684
H7 4.173 0.578 1.458
C8 -0.167 -1.440 -0.912
H9 -1.105 1.157 1.040
C10 2.006 -0.043 1.435
C11 0.942 0.606 0.899
C12 2.701 1.853 0.501
C13 -0.502 0.276 0.814
C14 -2.428 -0.582 -0.498
H15 0.151 1.179 -1.552
H16 -0.722 -0.493 1.553
H17 1.975 -0.991 1.944
H18 3.177 2.728 0.102
H19 -2.342 -2.649 -0.915
H20 -3.053 0.275 -0.281
C21 3.155 0.772 1.177
H22 -1.029 0.502 -2.473

Bonds of each atom but hydrogen, with their lengths:
C1: N4 1.457, C8 1.483, C13 1.547, C14 1.508
O3: C11 1.368, C12 1.363
N4: C1 1.457, H15 1.012, H22 1.012
N5: C8 1.158
C6: H2 1.080, C14 1.330, H19 1.081
C8: C1 1.483, N5 1.158
C10: C11 1.357, H17 1.076, C21 1.432
C11: O3 1.368, C10 1.357, C13 1.484
C12: O3 1.363, H18 1.073, C21 1.353
C13: C1 1.547, H9 1.091, C11 1.484, H16 1.089
C14: C1 1.508, C6 1.330, H20 1.083
C21: H7 1.074, C10 1.432, C12 1.353

Double bond: C6=C14
Triple bond: N5#C8
Aromatic bonds: O3:C11, O3:C12, C10:C11, C10:C21, C12:C21

SMILES: C=C[C@](N)(C#N)Cc1ccco1

Atoms in the order of the SMILES: C6, C14, C1, N4, C8, N5, C13, C11, C10, C21, C12, O3


atom x y z
C1 2.529 -0.246 0.133
H2 -1.401 -2.072 1.236
C3 -2.095 0.717 -2.413
H4 -1.399 0.875 3.006
C5 -0.674 -1.356 1.621
H6 4.296 0.490 1.002
C7 -2.136 0.526 -1.041
C8 -0.868 0.611 -3.056
N9 0.275 0.349 -2.424
H10 -1.581 2.004 1.550
C11 3.796 -0.460 0.821
H12 0.310 -1.675 1.278
H13 -3.068 0.590 -0.497
H14 -0.696 -1.387 2.709
C15 1.481 -0.067 -0.439
C16 -0.964 0.239 -0.347
H17 3.637 -0.950 1.779
C18 -0.993 0.023 1.122
C19 0.227 0.169 -1.095
H20 -2.990 0.939 -2.976
H21 4.459 -1.083 0.222
H22 -0.793 0.745 -4.127
C23 -1.350 1.020 1.935

Bonds of each atom but hydrogen, with their lengths:
C1: C11 1.458, C15 1.207
C3: C7 1.386, C8 1.389, H20 1.080
C5: H2 1.091, H12 1.090, H14 1.089, C18 1.501
C7: C3 1.386, H13 1.081, C16 1.392
C8: C3 1.389, N9 1.332, H22 1.082
N9: C8 1.332, C19 1.342
C11: C1 1.458, H6 1.089, H17 1.088, H21 1.089
C15: C1 1.207, C19 1.435
C16: C7 1.392, C18 1.485, C19 1.408
C18: C5 1.501, C16 1.485, C23 1.335
C19: N9 1.342, C15 1.435, C16 1.408
C23: H4 1.082, H10 1.082, C18 1.335

Double bond: C18=C23
Triple bond: C1#C15
Aromatic bonds: C3:C7, C3:C8, C7:C16, C8:N9, N9:C19, C16:C19

SMILES: C=C(C)c1cccnc1C#CC

Atoms in the order of the SMILES: C23, C18, C5, C16, C7, C3, C8, N9, C19, C15, C1, C11


atom x y z
C1 -0.940 0.107 0.290
H2 0.602 1.583 -0.222
C3 2.365 0.170 -1.615
C4 0.342 0.542 -0.353
H5 0.882 -1.325 -1.163
N6 3.362 0.521 -2.090
H7 -1.952 -1.556 0.354
N8 -0.929 0.521 1.666
H9 -0.211 0.025 2.179
H10 -1.767 0.632 -0.197
H11 -1.819 0.352 2.113
C12 1.140 -0.284 -1.035
O13 -1.074 -1.291 0.075

Bonds of each atom but hydrogen, with their lengths:
C1: C4 1.499, N8 1.437, H10 1.094, O13 1.421
C3: N6 1.159, C12 1.429
C4: C1 1.499, H2 1.081, C12 1.336
N6: C3 1.159
N8: C1 1.437, H9 1.012, H11 1.010
C12: C3 1.429, C4 1.336, H5 1.080
O13: C1 1.421, H7 0.959

Double bond: C4=C12
Triple bond: C3#N6

SMILES: N#C/C=C/[C@H](N)O

Atoms in the order of the SMILES: N6, C3, C12, C4, C1, N8, O13


atom x y z
C1 0.219 -0.267 -0.886
H2 -0.843 -0.399 -2.752
C3 -3.662 -1.063 0.631
C4 3.927 0.543 2.389
O5 3.232 1.359 1.467
H6 0.605 -2.121 0.112
C7 0.881 -1.076 0.024
C8 1.590 1.592 -0.174
C9 2.255 0.764 0.734
H10 0.070 1.727 -1.669
H11 2.398 -1.237 1.528
F12 -3.669 -1.993 1.572
H13 4.444 -0.275 1.882
F14 -4.789 -1.161 -0.058
H15 1.883 2.631 -0.236
H16 -0.830 -1.896 -1.808
C17 -2.232 -0.468 -1.175
O18 -2.517 1.215 -2.567
O19 -2.560 -1.304 -0.132
C20 0.584 1.079 -0.971
F21 -3.626 0.123 1.216
H22 -3.231 1.834 -2.730
C23 1.900 -0.576 0.836
H24 4.655 1.188 2.870
H25 3.251 0.133 3.142
N26 -3.036 0.456 -1.503
C27 -0.897 -0.810 -1.747

Bonds of each atom but hydrogen, with their lengths:
C1: C7 1.386, C20 1.397, C27 1.511
C3: F12 1.323, F14 1.325, O19 1.362, F21 1.323
C4: O5 1.414, H13 1.092, H24 1.085, H25 1.092
O5: C4 1.414, C9 1.359
C7: C1 1.386, H6 1.084, C23 1.396
C8: C9 1.397, H15 1.081, C20 1.382
C9: O5 1.359, C8 1.397, C23 1.390
F12: C3 1.323
F14: C3 1.325
C17: O19 1.376, N26 1.268, C27 1.492
O18: H22 0.959, N26 1.406
O19: C3 1.362, C17 1.376
C20: C1 1.397, C8 1.382, H10 1.082
F21: C3 1.323
C23: C7 1.396, C9 1.390, H11 1.079
N26: C17 1.268, O18 1.406
C27: C1 1.511, H2 1.087, H16 1.090, C17 1.492

Double bond: C17=N26
Aromatic bonds: C1:C7, C1:C20, C7:C23, C8:C9, C8:C20, C9:C23

SMILES: COc1ccc(C/C(=N\O)OC(F)(F)F)cc1

Atoms in the order of the SMILES: C4, O5, C9, C23, C7, C1, C27, C17, N26, O18, O19, C3, F12, F21, F14, C20, C8


atom x y z
H1 0.348 0.773 -2.559
C2 -1.032 -2.483 0.647
H3 0.938 3.148 -0.839
C4 -0.784 0.066 0.755
H5 -0.710 2.136 0.290
H6 0.430 -2.782 2.291
C7 0.745 1.801 -2.490
C8 -0.155 -1.263 0.776
H9 -0.651 -3.319 0.081
C10 -0.392 -2.166 1.962
O11 1.081 1.180 -0.173
H12 2.410 2.256 -1.246
H13 -2.095 -2.315 0.551
H14 -1.783 0.163 1.159
O15 0.728 2.559 -3.425
C16 -0.210 1.174 0.289
H17 0.823 -1.317 0.321
C18 1.329 2.173 -1.143
H19 -1.022 -1.784 2.751

Bonds of each atom but hydrogen, with their lengths:
C2: C8 1.508, H9 1.079, C10 1.496, H13 1.080
C4: C8 1.470, H14 1.082, C16 1.332
C7: H1 1.104, O15 1.204, C18 1.515
C8: C2 1.508, C4 1.470, C10 1.509, H17 1.080
C10: C2 1.496, H6 1.079, C8 1.509, H19 1.080
O11: C16 1.371, C18 1.410
O15: C7 1.204
C16: C4 1.332, H5 1.084, O11 1.371
C18: H3 1.094, C7 1.515, O11 1.410, H12 1.089

Double bonds: C4=C16, C7=O15

SMILES: O=CCO/C=C\C1CC1

Atoms in the order of the SMILES: O15, C7, C18, O11, C16, C4, C8, C10, C2